**Conformers of CO[C@@H]1N[C@@H](N(C)c2nnco2)[C@@H](CO)C[C@@H]1[N+](=O)[O-] (computed, gas phase, atoms numbered as in the SMILES, hydrogens last, machine-learned potential, ±0.004 eV)**

| conformer | shape | ΔE (eV) |
| --- | --- | --- |
| 1 | C1-O2-C3-N4 -74°; N4-C5-N6-C7 171°; C5-N6-C8-N9 6°; C5-C13-C14-O15 63°; C13-C14-O15-H34 -46°; O2 on C3 axial; N6 on C5 equatorial; C14 on C13 axial; N18 on C17 equatorial; hydrogen bond N4-H···N9 1.99 Å; hydrogen bond O15-H···N4 2.04 Å | 0.000 |
| 2 | C1-O2-C3-N4 -76°; N4-C5-N6-C7 34°; C5-N6-C8-N9 158°; C5-C13-C14-O15 63°; C13-C14-O15-H34 -39°; O2 on C3 axial; N6 on C5 equatorial; C14 on C13 axial; N18 on C17 equatorial; hydrogen bond O15-H···N4 2.06 Å | 0.085 |
| 3 | C1-O2-C3-N4 -76°; N4-C5-N6-C7 42°; C5-N6-C8-N9 5°; C5-C13-C14-O15 171°; C13-C14-O15-H34 66°; O2 on C3 axial; N6 on C5 equatorial; C14 on C13 axial; N18 on C17 equatorial | 0.125 |
| 4 | C1-O2-C3-N4 -78°; N4-C5-N6-C7 45°; C5-N6-C8-N9 -163°; C5-C13-C14-O15 171°; C13-C14-O15-H34 173°; O2 on C3 axial; N6 on C5 equatorial; C14 on C13 axial; N18 on C17 equatorial | 0.131 |